## Conformers, computed (gas phase, atoms numbered as in the SMILES, hydrogens last, ±0.1 kcal/mol)

### CS[C@H]1C[C@@](Cl)(/C(S)=C(/C)B(O)O)CS1

conformer	shape	ΔE (kcal/mol)
1	C1-S2-C3-C4 78°; C4-C5-C7-S8 143°; C5-C7-S8-H22 153°; C7-C9-B11-O12 -47°; C9-B11-O12-H26 6°	0.00
2	C1-S2-C3-C4 -62°; C4-C5-C7-S8 -26°; C5-C7-S8-H22 -33°; C7-C9-B11-O12 58°; C9-B11-O12-H26 -9°	0.32
3	C1-S2-C3-C4 76°; C4-C5-C7-S8 -29°; C5-C7-S8-H22 -47°; C7-C9-B11-O12 -122°; C9-B11-O12-H26 -174°	1.60
4	C1-S2-C3-C4 79°; C4-C5-C7-S8 35°; C5-C7-S8-H22 -56°; C7-C9-B11-O12 121°; C9-B11-O12-H26 175°	4.79
5	C1-S2-C3-C4 179°; C4-C5-C7-S8 25°; C5-C7-S8-H22 49°; C7-C9-B11-O12 118°; C9-B11-O12-H26 175°	5.46

### CS[C@H]1C[C@@](Cl)(/C(S)=C(\C)B(O)O)CS1

conformer	shape	ΔE (kcal/mol)
1	C1-S2-C3-C4 177°; C4-C5-C7-S8 -1°; C5-C7-S8-H22 -58°; C7-C9-B11-O12 163°; C9-B11-O12-H26 180°	0.00
2	C1-S2-C3-C4 174°; C4-C5-C7-S8 127°; C5-C7-S8-H22 -63°; C7-C9-B11-O12 -101°; C9-B11-O12-H26 -177°	0.41
3	C1-S2-C3-C4 -60°; C4-C5-C7-S8 3°; C5-C7-S8-H22 -66°; C7-C9-B11-O12 90°; C9-B11-O12-H26 178°	3.70
4	C1-S2-C3-C4 77°; C4-C5-C7-S8 -23°; C5-C7-S8-H22 67°; C7-C9-B11-O12 84°; C9-B11-O12-H26 179°	4.80
5	C1-S2-C3-C4 76°; C4-C5-C7-S8 -15°; C5-C7-S8-H22 -72°; C7-C9-B11-O12 -98°; C9-B11-O12-H26 -178°	5.12